Calculated heats of reaction (gas phase, 298.15 K, ±0.4 to 1.2 kcal/mol)

{"reaction": "CCCC(=O)CC(O)CC + chlorine, ClCl -> CCC(O)CC(=O)C(Cl)CC + hydrogen chloride, Cl", "type": "chlorination of a saturated carbon", "reaction_enthalpy_kcal_per_mol": -27.6, "delta_g_kcal_per_mol": -26.6}
{"reaction": "CCCC(=O)CC(O)CC + methane, C -> propane, CCC + CCC(O)CC(C)=O", "type": "exchange of groups with methane", "reaction_enthalpy_kcal_per_mol": 2.7, "delta_g_kcal_per_mol": 0.8}
{"reaction": "NCc1c[nH]c2cc(-c3ccccc3)ccc12 + chlorine, ClCl -> NCc1c[nH]c2cc(-c3cccc(Cl)c3)ccc12 + hydrogen chloride, Cl", "type": "chlorination of the aromatic ring", "reaction_enthalpy_kcal_per_mol": -29.7, "delta_g_kcal_per_mol": -29.0}
{"reaction": "NCc1c[nH]c2cc(-c3ccccc3)ccc12 + chlorine, ClCl -> NCc1c[nH]c2cc(-c3ccccc3)c(Cl)cc12 + hydrogen chloride, Cl", "type": "chlorination of the aromatic ring", "reaction_enthalpy_kcal_per_mol": -27.5, "delta_g_kcal_per_mol": -26.8}
{"reaction": "C#Cc1cc(CC)[nH]n1 + chlorine, ClCl -> C#Cc1n[nH]c(CC)c1Cl + hydrogen chloride, Cl", "type": "chlorination of the aromatic ring", "reaction_enthalpy_kcal_per_mol": -26.7, "delta_g_kcal_per_mol": -26.3}
{"reaction": "C=C=CC1CO1 + hydrogen chloride, Cl -> C=C(Cl)CC1CO1", "type": "addition of hydrogen chloride to the C=C bond", "reaction_enthalpy_kcal_per_mol": -25.9, "delta_g_kcal_per_mol": -15.1}
{"reaction": "C=C=CC1CO1 + 1,3-butadiene, C=CC=C -> C=C1CC=CCC1C1CO1", "type": "Diels-Alder reaction with 1,3-butadiene", "reaction_enthalpy_kcal_per_mol": -51.0, "delta_g_kcal_per_mol": -36.0}
{"reaction": "C=CN1CCN(S(C)(=O)=O)CC1 + hydrogen chloride, Cl -> CC(Cl)N1CCN(S(C)(=O)=O)CC1", "type": "addition of hydrogen chloride to the C=C bond", "reaction_enthalpy_kcal_per_mol": -15.9, "delta_g_kcal_per_mol": -5.1}
{"reaction": "C=CN1CCN(S(C)(=O)=O)CC1 + hydrogen bromide, Br -> CC(Br)N1CCN(S(C)(=O)=O)CC1", "type": "addition of hydrogen bromide to the C=C bond", "reaction_enthalpy_kcal_per_mol": -19.9, "delta_g_kcal_per_mol": -8.9}
{"reaction": "COC(=O)n1nc(OC(F)(F)F)nc1C(=O)OCCS(C)(=O)=O + chlorine, ClCl -> COC(=O)n1nc(OC(F)(F)F)nc1C(=O)OCCS(=O)(=O)CCl + hydrogen chloride, Cl", "type": "chlorination of a saturated carbon", "reaction_enthalpy_kcal_per_mol": -22.4, "delta_g_kcal_per_mol": -21.5}
{"reaction": "COC(=O)n1nc(OC(F)(F)F)nc1C(=O)OCCS(C)(=O)=O + water, O -> methanol, CO + CS(=O)(=O)CCOC(=O)c1nc(OC(F)(F)F)nn1C(=O)O", "type": "hydrolysis of the C(=O)-O bond", "reaction_enthalpy_kcal_per_mol": 5.5, "delta_g_kcal_per_mol": 4.2}
{"reaction": "CC(=O)COc1cccc(C(C)C)c1 + chlorine, ClCl -> CC(=O)COc1cccc(C(C)CCl)c1 + hydrogen chloride, Cl", "type": "chlorination of a saturated carbon", "reaction_enthalpy_kcal_per_mol": -28.9, "delta_g_kcal_per_mol": -27.9}
{"reaction": "CC(=O)COc1cccc(C(C)C)c1 + methane, C -> CC(=O)COc1cccc(C)c1 + propane, CCC", "type": "exchange of groups with methane", "reaction_enthalpy_kcal_per_mol": 4.2, "delta_g_kcal_per_mol": 1.5}
{"reaction": "COC(=O)COC(=O)C(N)OC(C)=O + methane, C -> COC(=O)C(N)OC(C)=O + methyl acetate, COC(C)=O", "type": "exchange of groups with methane", "reaction_enthalpy_kcal_per_mol": 1.8, "delta_g_kcal_per_mol": -1.7}
{"reaction": "COC(=O)COC(=O)C(N)OC(C)=O + water, O -> CC(=O)OC(N)C(=O)O + COC(=O)CO", "type": "hydrolysis of the C(=O)-O bond", "reaction_enthalpy_kcal_per_mol": 1.7, "delta_g_kcal_per_mol": 0.5}
{"reaction": "NCCNC(=O)C(N)Cc1ccccc1 + nitric acid, O[N+](=O)[O-] -> NCCNC(=O)C(N)Cc1ccccc1[N+](=O)[O-] + water, O", "type": "nitration of the aromatic ring with nitric acid", "reaction_enthalpy_kcal_per_mol": -26.5, "delta_g_kcal_per_mol": -25.5}
{"reaction": "NCCNC(=O)C(N)Cc1ccccc1 + chlorine, ClCl -> NC(Cl)CNC(=O)C(N)Cc1ccccc1 + hydrogen chloride, Cl", "type": "chlorination of a saturated carbon", "reaction_enthalpy_kcal_per_mol": -35.3, "delta_g_kcal_per_mol": -34.8}
{"reaction": "OB(O)CCl + water, O -> OCB(O)O + hydrogen chloride, Cl", "type": "exchange of chlorine for hydroxyl", "reaction_enthalpy_kcal_per_mol": 7.4, "delta_g_kcal_per_mol": 7.9}
{"reaction": "OB(O)CCl + chlorine, ClCl -> OB(O)C(Cl)Cl + hydrogen chloride, Cl", "type": "chlorination of a saturated carbon", "reaction_enthalpy_kcal_per_mol": -24.1, "delta_g_kcal_per_mol": -23.6}
{"reaction": "C#CCC(=O)CC#C + water, O -> C#CCC(O)(O)CC#C", "type": "hydration of the carbonyl group", "reaction_enthalpy_kcal_per_mol": -8.7, "delta_g_kcal_per_mol": 3.4}
{"reaction": "C#CCC(=O)CC#C + chlorine, ClCl -> C#CCC(=O)C(Cl)C#C + hydrogen chloride, Cl", "type": "chlorination of a saturated carbon", "reaction_enthalpy_kcal_per_mol": -22.9, "delta_g_kcal_per_mol": -22.9}
{"reaction": "C=C(C)C=CN(C)CC(C)=O + hydrogen bromide, Br -> CC(=O)CN(C)C=CC(C)CBr", "type": "addition of hydrogen bromide to the C=C bond", "reaction_enthalpy_kcal_per_mol": -11.2, "delta_g_kcal_per_mol": -0.3}
{"reaction": "C=C(C)C=CN(C)CC(C)=O + hydrogen chloride, Cl -> CC(=O)CN(C)C=CC(C)CCl", "type": "addition of hydrogen chloride to the C=C bond", "reaction_enthalpy_kcal_per_mol": -8.6, "delta_g_kcal_per_mol": 2.2}